Calculated geometry (gas phase, Å, at the energy minimum):

34
C13H19NSi
H 0.253 2.210 3.804
C -0.003 -0.791 2.550
Si -1.319 0.657 -1.683
H -0.908 -1.109 3.053
H -1.474 -1.499 -0.493
H 1.083 1.509 -2.158
C 1.741 -1.225 0.919
H 0.105 -2.545 1.332
H -3.218 1.480 -3.044
H -1.969 0.772 -4.071
H 2.058 -2.292 -2.395
H 3.401 -2.041 -0.158
H -1.752 2.390 -3.405
C 0.576 0.434 2.883
C -2.140 1.393 -3.191
H 2.022 -3.111 -0.036
H -0.960 1.102 4.026
C 1.210 -0.509 -1.786
C 0.528 0.597 -1.945
H -3.026 -1.064 -1.219
H -1.270 2.750 -0.352
C 1.840 -1.635 -1.561
H 3.222 0.317 0.763
C -1.946 -1.070 -1.378
H 2.221 1.756 2.487
H -1.155 1.326 0.686
H -2.719 1.810 0.009
C 2.309 -2.068 -0.186
C 0.574 -1.601 1.580
N 0.029 1.233 3.892
H -1.731 -1.724 -2.224
C -1.649 1.739 -0.195
C 1.751 0.815 2.232
C 2.318 -0.004 1.265

Structure: C[Si](C)(C)C=C=CCc1ccc(N)cc1